Computed positions (Å) and forces (eV/Å, ±0.009), distorted molecules. Atoms in the order of the SMILES, hydrogens last

C#CCN(C=O)CCO

Energy above the relaxed shape: 0.368 eV

18
positions, forces
C -0.568 0.424 -2.656 0.039 -0.010 0.044
C 0.286 0.235 -1.827 -0.031 0.012 -0.028
C 1.300 -0.006 -0.791 0.027 -0.021 -0.010
N 0.739 -0.556 0.427 0.052 0.054 -0.122
C 0.608 -1.907 0.514 0.019 0.017 -0.014
O 0.978 -2.688 -0.338 -0.014 0.010 0.022
C 0.178 0.328 1.427 1.740 3.446 -4.683
C -1.022 1.119 0.922 0.061 0.103 -0.101
O -2.050 0.272 0.461 -0.014 -0.026 0.017
H -1.307 0.585 -3.401 -0.014 0.000 -0.016
H 2.029 -0.719 -1.171 0.002 0.005 -0.010
H 1.812 0.927 -0.551 -0.006 -0.005 0.002
H 0.141 -2.225 1.455 -0.015 -0.007 0.020
H -0.095 -0.216 2.167 -1.838 -3.630 4.943
H 0.948 1.021 1.780 0.018 0.052 -0.075
H -1.430 1.697 1.750 -0.001 -0.004 0.014
H -0.714 1.822 0.144 -0.028 0.001 0.010
H -1.797 -0.039 -0.413 0.004 0.001 -0.011

CP(C)CC(=O)/N=C\C=O

Energy above the relaxed shape: 0.357 eV

20
positions, forces
C -1.140 -1.889 -1.676 0.723 0.625 0.378
P -0.678 -0.762 -0.260 -0.871 0.017 -0.658
C 0.288 -1.906 0.728 0.818 -1.217 0.916
C 0.691 0.194 -1.063 0.174 -1.365 -1.078
C 1.243 1.162 -0.092 -1.377 1.063 -1.518
O 2.205 0.979 0.570 1.447 -0.136 1.326
N 0.559 2.421 -0.173 2.455 -1.499 -2.227
C -0.192 2.818 0.699 -2.838 2.555 3.698
C -0.540 2.072 2.016 0.263 0.040 -2.066
O -1.285 2.529 2.820 -0.627 0.711 0.929
H -1.831 -2.630 -1.311 -0.135 -0.347 0.140
H -0.232 -2.353 -2.077 -0.232 -0.081 0.031
H -1.635 -1.330 -2.459 -0.078 0.186 -0.152
H -0.362 -2.629 1.275 0.304 0.538 -0.508
H 0.848 -1.366 1.509 -0.176 -0.056 -0.283
H 1.037 -2.491 0.147 -0.504 0.381 0.234
H 0.271 0.682 -1.956 0.128 0.009 0.423
H 1.484 -0.522 -1.394 -0.483 0.600 0.325
H -0.667 3.862 0.652 0.572 -1.484 -0.083
H -0.157 1.061 2.085 0.437 -0.539 0.176

OCCC/C=C/c1ccc(F)cc1

Energy above the relaxed shape: 1.386 eV

26
positions, forces
O -0.994 2.263 -1.444 0.014 -0.010 0.001
C -0.057 2.313 -2.508 -0.004 0.011 -0.002
C 1.390 2.313 -2.041 0.007 -0.006 0.022
C 1.878 0.954 -1.531 0.015 -0.004 -0.022
C 1.156 0.466 -0.314 -0.053 -0.030 0.112
C 0.459 -0.677 -0.266 -0.203 -0.333 -0.172
C -0.269 -1.218 0.889 2.342 3.532 1.999
C -1.095 -2.228 0.897 -0.781 -4.354 -10.750
C -1.840 -2.864 1.748 -1.876 -0.893 4.430
C -1.704 -2.302 3.002 -0.465 -0.271 0.889
F -2.396 -2.823 4.028 0.013 0.056 0.141
C -0.872 -1.221 3.239 0.012 0.044 0.071
C -0.157 -0.686 2.179 0.569 0.803 0.389
H -0.866 1.432 -0.980 -0.011 0.009 -0.010
H -0.270 3.238 -3.040 -0.006 -0.007 0.003
H -0.221 1.485 -3.207 0.002 0.000 0.004
H 1.503 3.070 -1.261 -0.005 -0.003 -0.002
H 2.024 2.615 -2.877 -0.003 -0.001 -0.001
H 1.784 0.212 -2.327 -0.009 -0.004 -0.004
H 2.943 1.035 -1.298 -0.007 0.000 0.008
H 1.210 1.103 0.564 0.001 0.005 0.002
H 0.406 -1.280 -1.168 -0.036 -0.033 0.022
H -1.209 -2.741 -0.291 0.311 1.359 3.129
H -2.496 -3.709 1.605 0.169 0.093 -0.347
H -0.790 -0.819 4.238 -0.003 -0.014 -0.032
H 0.503 0.150 2.365 0.007 0.050 0.124

c1coc(-c2cc(-c3ccco3)on2)c1

Energy above the relaxed shape: 1.692 eV

22
positions, forces
C -1.482 4.504 -0.659 0.546 -3.084 0.730
C -2.392 3.662 -0.069 -3.321 1.281 -0.011
O -2.006 2.411 0.068 2.710 -1.544 -0.056
C -0.625 2.353 -0.372 -3.799 3.256 0.046
C 0.034 1.165 -0.292 2.050 -5.900 0.604
C -0.425 -0.139 0.177 2.028 -0.123 -0.151
C 0.699 -0.981 0.088 -0.353 4.479 -2.184
C 0.966 -2.313 0.295 -3.903 0.113 1.353
C 1.942 -3.126 0.116 5.228 -1.108 -0.955
C 1.583 -4.393 0.628 0.077 -1.690 -0.344
C 0.275 -4.286 0.996 1.416 1.784 -0.246
O -0.096 -2.957 0.839 -1.032 -1.568 0.490
O 1.774 -0.247 -0.571 -3.683 -0.640 2.241
N 1.269 1.008 -0.688 1.801 2.571 -1.438
C -0.330 3.575 -0.843 1.232 3.023 -0.647
H -1.622 5.530 -0.900 0.202 0.342 -0.121
H -3.519 3.725 0.240 2.457 0.502 -0.681
H -1.424 -0.297 0.507 -0.209 -0.585 0.357
H 2.908 -2.748 -0.259 -0.575 -0.756 0.200
H 2.206 -5.309 0.626 -0.654 0.878 0.056
H -0.396 -4.949 1.457 -0.787 -0.417 0.321
H 0.676 3.930 -1.218 -1.430 -0.816 0.439

OB(O)/C(=C\c1cccs1)C1CC1

Energy above the relaxed shape: 5.793 eV

24
positions, forces
O 0.231 1.761 1.791 -11.556 -1.392 -5.985
B 0.582 0.956 0.851 -5.920 -0.554 -4.690
O 1.803 0.748 0.671 6.261 -1.675 -1.242
C -0.572 0.527 -0.468 8.099 -8.616 5.824
C -0.509 -0.804 -0.910 2.983 4.295 5.635
C 0.252 -1.816 -0.261 0.208 -0.597 -4.465
C 0.513 -2.169 0.973 2.536 -1.687 -0.594
C 1.444 -3.278 0.918 -1.070 -0.295 8.238
C 1.656 -3.980 -0.137 -1.531 3.389 -3.733
S 1.142 -2.983 -1.535 -1.393 0.357 2.236
C -1.400 1.343 -0.973 -6.731 8.327 -4.945
C -2.080 2.413 -0.117 -5.201 0.484 -6.929
C -1.059 2.894 -0.987 0.411 0.379 -2.055
H 0.806 1.944 2.325 9.919 3.376 9.239
H 2.088 0.274 -0.121 -0.317 0.034 0.456
H -1.054 -0.987 -1.671 -3.580 -1.795 -5.288
H 0.349 -1.643 1.858 -0.758 0.610 1.131
H 1.704 -3.694 1.999 -0.085 0.663 -2.357
H 2.301 -4.714 -0.256 2.608 -3.473 -0.557
H -2.046 1.125 -1.874 0.922 -0.233 1.108
H -1.917 2.462 0.815 1.024 0.019 6.741
H -3.193 2.661 -0.476 2.519 -0.726 1.106
H -1.162 3.522 -1.867 -1.116 -0.617 -0.291
H -0.176 3.284 -0.608 1.769 -0.275 1.413

CC(C)(C)[C@@H](O)/C=C/F

Energy above the relaxed shape: 4.797 eV

22
positions, forces
C 1.367 1.049 -0.086 1.505 4.557 -3.616
C 0.034 0.544 -0.545 -0.275 1.816 3.220
C -0.288 0.941 -1.937 -0.569 -8.231 -0.593
C -1.020 1.412 0.375 -1.985 -13.378 1.590
C 0.023 -0.969 -0.233 -6.001 3.220 3.302
O 0.899 -1.678 -0.819 5.911 8.526 -6.112
C 0.287 -1.192 1.256 -3.070 -1.131 0.315
C -0.673 -1.854 1.937 9.694 3.383 1.363
F -0.376 -2.260 3.162 0.349 -0.422 1.758
H 1.369 2.296 -0.445 0.208 -3.273 1.138
H 1.639 1.075 0.931 -0.178 -0.293 1.247
H 2.207 0.650 -0.684 -0.325 -0.038 0.332
H -0.320 1.904 -2.117 0.000 4.613 -1.026
H -1.262 0.384 -2.179 0.784 1.341 0.226
H 0.395 0.304 -2.556 -0.056 1.293 -0.149
H -2.018 0.773 0.222 1.265 2.457 -0.488
H -0.973 1.112 1.448 0.901 0.621 -0.516
H -0.913 2.327 0.257 0.233 8.248 -1.554
H -1.058 -1.277 -0.574 1.259 0.177 1.129
H 0.836 -2.491 -0.716 -1.070 -11.242 1.637
H 1.248 -1.057 1.744 -0.133 0.164 -0.437
H -1.529 -2.146 1.766 -8.449 -2.407 -2.763

C=CO[C@@H](C=O)/C=C\[Si](C)(C)C

Energy above the relaxed shape: 2.070 eV

28
positions, forces
C -2.725 1.395 1.518 -0.555 0.157 -0.027
C -2.270 0.971 2.655 0.041 -0.181 5.092
O -1.070 0.321 3.016 -1.948 0.931 -1.200
C -0.279 0.096 1.896 1.647 -0.032 -2.099
C 1.110 -0.219 2.426 -2.943 -0.257 3.392
O 2.072 -0.317 1.781 2.938 -0.188 -2.167
C -0.734 -1.113 0.996 0.176 4.280 5.433
C -0.454 -1.286 -0.198 2.245 -2.007 -8.331
Si 0.726 -0.419 -1.437 -1.715 3.094 1.938
C 0.957 1.478 -1.079 2.630 -1.792 1.535
C 2.273 -1.218 -1.566 2.362 -3.215 0.282
C -0.067 -0.465 -3.027 -4.408 0.085 -3.357
H -3.671 1.863 1.477 -0.677 0.435 0.127
H -2.218 1.256 0.646 1.157 -0.374 -2.329
H -2.851 1.223 3.620 1.055 -0.739 -1.629
H -0.120 1.026 1.247 -0.534 -1.067 0.867
H 1.109 -0.406 3.560 0.053 0.254 -0.943
H -1.386 -1.676 1.500 -2.408 -2.402 1.959
H -0.852 -2.201 -0.778 0.264 1.156 1.264
H 0.054 1.992 -0.915 -1.133 0.768 0.018
H 1.619 1.578 -0.131 -1.103 -0.065 -1.408
H 1.561 1.915 -1.881 -0.345 0.044 -0.030
H 2.137 -2.303 -1.850 -0.188 0.804 0.382
H 2.930 -0.903 -2.357 0.204 0.702 -0.236
H 2.836 -1.268 -0.622 -0.128 0.243 -0.275
H -1.070 0.180 -3.187 1.695 -1.404 1.233
H 0.380 -0.015 -3.914 1.050 -0.370 0.200
H -0.416 -1.508 -3.334 0.567 1.142 0.309

CC(=O)COC(=O)C[Si](C)(C)C

Energy above the relaxed shape: 3.229 eV

28
positions, forces
C 2.505 1.751 -3.008 -5.038 -1.635 0.671
C 1.718 1.216 -1.791 3.319 -1.313 1.747
O 0.808 1.724 -1.216 -1.224 0.603 -0.387
C 2.469 0.008 -1.088 -4.628 -1.573 -3.740
O 1.742 -0.623 -0.077 -0.324 -0.043 0.402
C 0.646 -1.284 -0.499 0.544 1.039 1.669
O 0.304 -1.340 -1.625 -0.337 -0.206 -2.641
C -0.114 -1.762 0.621 -2.449 0.350 0.056
Si -1.516 -0.575 1.137 4.430 3.755 2.648
C -0.490 0.977 2.057 -1.038 -8.986 3.252
C -2.294 0.240 -0.202 -1.759 0.036 -2.196
C -2.590 -1.246 2.395 1.406 -1.586 3.403
H 2.184 1.065 -3.794 0.823 0.057 -0.276
H 1.936 2.630 -3.130 0.336 1.647 -0.740
H 3.491 1.792 -2.757 2.649 0.271 0.152
H 2.656 -0.724 -1.889 0.064 0.154 0.064
H 3.316 0.180 -0.638 4.696 1.925 1.937
H 0.421 -2.023 1.474 0.964 -0.495 1.309
H -0.762 -2.528 0.273 -0.155 -1.417 -0.315
H -0.981 1.679 2.526 -3.113 3.656 2.185
H 0.184 1.339 1.498 4.758 2.827 -4.704
H 0.193 0.505 2.929 -1.519 0.603 -1.600
H -2.866 -0.526 -0.744 0.223 0.182 -0.557
H -3.090 0.872 0.172 0.019 0.441 0.266
H -1.649 0.818 -0.876 -0.149 -0.360 0.226
H -1.892 -1.736 3.283 -1.644 1.041 -2.290
H -3.134 -2.035 1.945 -0.949 -1.045 -0.027
H -3.250 -0.573 2.951 0.096 0.074 -0.511